Reaction enthalpies from bond strengths, computed (gas phase, 298.15 K, bond dissociation enthalpies in kcal/mol, machine-learned potential, ±0.5 kcal/mol)

CNCc1nc[nH]n1 + hydrogen peroxide (OO) → CNCO + Oc1nc[nH]n1; broken C-C in CNCc1nc[nH]n1 103.8, O-O in hydrogen peroxide (OO) 50.1; formed C-O in CNCO 91.3, C-O in Oc1nc[nH]n1 120.5; ΔH 153.9 - 211.8 = -57.9 kcal/mol